Isomers (calculated, isolated molecules, 298.15 K):

**C7H16OSi (±0.008 eV)**

{"isomer": "C[Si](C)(C)[C@@H]1CC[C@H]1O", "enthalpy_above_the_lowest_of_these_ev": 0.009}
{"isomer": "C[Si](C)(C)[C@@H]1CC[C@@H]1O", "enthalpy_above_the_lowest_of_these_ev": 0.000}

**C10H18O (±0.009 eV)**

{"isomer": "C[C@@]12CCCC[C@@]1(O)CCC2", "enthalpy_above_the_lowest_of_these_ev": 0.130}
{"isomer": "C[C@@]12CCCC[C@]1(O)CCC2", "enthalpy_above_the_lowest_of_these_ev": 0.000}

**C11H15N3O2S2 (±0.012 eV)**

{"isomer": "N#C[C@@]12NCS[C@@]1(O[C@@H]1CCN1)SCC[C@H]2C=O", "enthalpy_above_the_lowest_of_these_ev": 0.081}
{"isomer": "N#C[C@@]12NCS[C@]1(O[C@@H]1CCN1)SCC[C@@H]2C=O", "enthalpy_above_the_lowest_of_these_ev": 0.031}
{"isomer": "N#C[C@@]12NCS[C@@]1(O[C@@H]1CCN1)SCC[C@@H]2C=O", "enthalpy_above_the_lowest_of_these_ev": 0.000}
{"isomer": "N#C[C@@]12NCS[C@@]1(O[C@H]1CCN1)SCC[C@@H]2C=O", "enthalpy_above_the_lowest_of_these_ev": 0.060}

**C5H6N2O (±0.008 eV)**

{"isomer": "N#CC/C=N/CC=O", "enthalpy_above_the_lowest_of_these_ev": 0.000}
{"isomer": "N#CC/C=N\\CC=O", "enthalpy_above_the_lowest_of_these_ev": 0.107}

**C10H16O (±0.009 eV)**

{"isomer": "O=C[C@@H]1CC[C@H](C2CCC2)C1", "enthalpy_above_the_lowest_of_these_ev": 0.000}
{"isomer": "O=C[C@@H]1CC[C@@H](C2CCC2)C1", "enthalpy_above_the_lowest_of_these_ev": 0.005}

**C6H10FNO2 (±0.02 eV)**

{"isomer": "N[C@@H]1CCCO[C@@]1(F)C=O", "enthalpy_above_the_lowest_of_these_ev": 1.128}
{"isomer": "O=C(CF)[C@@]1(O)CCNC1", "enthalpy_above_the_lowest_of_these_ev": 1.334}
{"isomer": "NC(=O)[C@@H]1C[C@@H](F)C[C@@H]1O", "enthalpy_above_the_lowest_of_these_ev": 0.000}